**Tautomers (calculated, isolated molecules, 298.15 K, machine-learned potential, ±0.4 kcal/mol)**

tautomer A: tautomer B; ΔH (A to B) (kcal/mol); ΔG (A to B) (kcal/mol); B at equilibrium (%)
- C=C(O)C(C)CN(C)C: CC(=O)C(C)CN(C)C; -12.3; -12.8; >99
- CC(O)=C(C)CN(C)C: CC(=O)C(C)CN(C)C; -5.8; -6.2; >99
- OC=CC=C(O)CF: O=CCCC(=O)CF; -14.3; -15.0; >99
- OC=CCC(O)=CF: O=CCCC(=O)CF; -18.0; -18.9; >99
- O=CCCC(O)=CF: O=CCCC(=O)CF; -10.5; -10.8; >99
- O=CCC=C(O)CF: O=CCCC(=O)CF; -9.1; -10.0; >99
- CCc1cnc(F)[nH]1: CCc1c[nH]c(F)n1; -0.9; -0.8; 79
- O=NCc1cnn[nH]1: ON=Cc1c[nH]nn1; -20.3; -19.4; >99
- O=NCc1c[nH]nn1: ON=Cc1c[nH]nn1; -19.5; -18.4; >99
- ON=Cc1cnn[nH]1: ON=Cc1c[nH]nn1; 0.0; 0.0; 51
- ONC=C1C=NN=N1: ON=Cc1c[nH]nn1; -18.0; -18.5; >99
- COC(C)=C(O)O: COC(C)C(=O)O; -23.7; -22.9; >99
- C=C(O)NC1COCO1: CC(=O)NC1COCO1; -24.5; -25.7; >99
- CC(O)=NC1COCO1: CC(=O)NC1COCO1; -9.7; -10.8; >99
- CC(C)(N)C=CO: CC(C)(N)CC=O; -4.3; -4.7; >99
- CC=C(N)S: CCC(N)=S; -13.4; -13.0; >99
- CCC(=N)S: CCC(N)=S; -8.5; -8.3; >99
- N=C(O)COB(O)O: NC(=O)COB(O)O; -11.8; -12.4; >99
- NC(O)=COB(O)O: NC(=O)COB(O)O; -24.2; -24.5; >99
- C=CC=C1C=CC=CN1: C=CCc1ccccn1; -15.1; -15.1; >99
- CNC(O)=C(N)P(C)C: CNC(=O)C(N)P(C)C; -18.8; -19.1; >99
- CN=C(O)C(N)P(C)C: CNC(=O)C(N)P(C)C; -13.5; -14.0; >99
- CNC(O)C(=N)P(C)C: CNC(=O)C(N)P(C)C; -22.6; -23.2; >99